## Acidities (computed, gas phase, 298.15 K, from a machine-learned potential, ±0.5 kcal/mol)

### O=CC1CC(=O)N1

ion formed	atom	deprotonation enthalpy (kcal/mol)
O=CC1CC(=O)[N-]1	N	346.9
O=C[C-]1CC(=O)N1	C	356.7
O=CC1[CH-]C(=O)N1	C	359.6

### CC(O)CCN

ion formed	atom	deprotonation enthalpy (kcal/mol)
CC([O-])CCN	O	370.9

### Nc1cn(C(=O)O)nn1

ion formed	atom	deprotonation enthalpy (kcal/mol)
Nc1cn(C(=O)[O-])nn1	O	324.3
[NH-]c1cn(C(=O)O)nn1	N	356.1

### O=S(=O)(CS)NCF

ion formed	atom	deprotonation enthalpy (kcal/mol)
O=S(=O)(C[S-])NCF	S	330.5
O=S(=O)(CS)[N-]CF	N	333.3
O=S(=O)([CH-]S)NCF	C	352.8

### OCC1C=CCCC1

ion formed	atom	deprotonation enthalpy (kcal/mol)
[O-]CC1C=CCCC1	O	373.9